Tautomers (calculated, gas phase, 298.15 K, from a machine-learned potential, ±2 kJ/mol)

| tautomer A | tautomer B | ΔH (A to B) (kJ/mol) | ΔG (A to B) (kJ/mol) | B at equilibrium (%) |
| --- | --- | --- | --- | --- |
| C=C(O)N1CCOC(C#N)C1 | CC(=O)N1CCOC(C#N)C1 | -99 | -100 | >99 |
| O=C(O)c1coc(=O)[nH]1 | O=C(O)c1coc(O)n1 | 48 | 49 | <1 |
| OC1=CC(C2CC2)CN1S | O=C1CC(C2CC2)CN1S | -94 | -96 | >99 |
| CS(=O)C1=CC1C=C(O)O | CS(=O)C1=CC1CC(=O)O | -88 | -86 | >99 |
| CC(C)C1C=C(O)N(CO)C1 | CC(C)C1CC(=O)N(CO)C1 | -116 | -119 | >99 |
| O=C1N=C(O)C(c2ccco2)C1=C(O)O | O=C(O)C1C(=O)NC(=O)C1c1ccco1 | -102 | -103 | >99 |
| O=C(O)C1C(O)=NC(O)=C1c1ccco1 | O=C(O)C1C(=O)NC(=O)C1c1ccco1 | -113 | -112 | >99 |
| O=C(O)C1C(=O)N=C(O)C1c1ccco1 | O=C(O)C1C(=O)NC(=O)C1c1ccco1 | -60 | -61 | >99 |
| O=C1NC(O)=C(c2ccco2)C1=C(O)O | O=C(O)C1C(=O)NC(=O)C1c1ccco1 | -83 | -86 | >99 |